## Enthalpies of homolysis, computed (isolated molecules, 298.15 K, machine-learned potential, ±1.9 kJ/mol)

### O=CC=COC[SiH3]

| bond | radicals formed | enthalpy of homolysis (kJ/mol) |
| --- | --- | --- |
| C-H | O=C[C]=COC[SiH3] + [H] | 477 |
| C-H | O=CC=[C]OC[SiH3] + [H] | 465 |
| C-C | [CH]=O + [CH]=COC[SiH3] | 428 |
| C-O | [CH]=CC=O + [O]C[SiH3] | 406 |
| C-H | O=CC=CO[CH][SiH3] + [H] | 393 |
| Si-H | O=CC=COC[SiH2] + [H] | 389 |
| C-H | O=[C]C=COC[SiH3] + [H] | 375 |
| C-Si | [CH2]OC=CC=O + [SiH3] | 342 |
| C-O | [O]C=CC=O + [CH2][SiH3] | 258 |

### OC=COCC(F)(F)F

| bond | radicals formed | enthalpy of homolysis (kJ/mol) |
| --- | --- | --- |
| C-F | OC=COC[C](F)F + [F] | 531 |
| C-H | OC=[C]OCC(F)(F)F + [H] | 470 |
| C-H | O[C]=COCC(F)(F)F + [H] | 465 |
| C-O | [OH] + [CH]=COCC(F)(F)F | 451 |
| C-O | [CH]=CO + [O]CC(F)(F)F | 416 |
| C-H | OC=CO[CH]C(F)(F)F + [H] | 405 |
| C-C | [CH2]OC=CO + F[C](F)F | 395 |
| O-H | [O]C=COCC(F)(F)F + [H] | 334 |
| C-O | [O]C=CO + [CH2]C(F)(F)F | 212 |

### OCC=COC[SiH3]

| bond | radicals formed | enthalpy of homolysis (kJ/mol) |
| --- | --- | --- |
| C-H | OC[C]=COC[SiH3] + [H] | 464 |
| C-H | OCC=[C]OC[SiH3] + [H] | 461 |
| O-H | [O]CC=COC[SiH3] + [H] | 443 |
| C-C | [CH2]O + [CH]=COC[SiH3] | 420 |
| C-O | [CH]=CCO + [O]C[SiH3] | 393 |
| Si-H | OCC=COC[SiH2] + [H] | 389 |
| C-H | OCC=CO[CH][SiH3] + [H] | 387 |
| C-Si | [CH2]OC=CCO + [SiH3] | 338 |
| C-O | [OH] + [CH2]C=COC[SiH3] | 333 |
| C-H | O[CH]C=COC[SiH3] + [H] | 330 |
| C-O | [O]C=CCO + [CH2][SiH3] | 241 |

### C#CC(C=C)OC=C

| bond | radicals formed | enthalpy of homolysis (kJ/mol) |
| --- | --- | --- |
| C-H | [C]#CC(C=C)OC=C + [H] | 558 |
| C-H | [CH]=COC(C#C)C=C + [H] | 472 |
| C-H | [CH]=CC(C#C)OC=C + [H] | 468 |
| C-H | C#CC([C]=C)OC=C + [H] | 463 |
| C-H | C#CC(C=C)O[C]=C + [H] | 461 |
| C-C | [C]#C + C=C[CH]OC=C | 439 |
| C-O | C#CC([O])C=C + [CH]=C | 425 |
| C-C | C#C[CH]OC=C + [CH]=C | 365 |
| C-H | C#C[C](C=C)OC=C + [H] | 320 |
| C-O | C#C[CH]C=C + C=C[O] | 173 |

### C=CC(C)OC=CC#N

| bond | radicals formed | enthalpy of homolysis (kJ/mol) |
| --- | --- | --- |
| C-C | [CH]=COC(C)C=C + [C]#N | 565 |
| C-H | [CH]=CC(C)OC=CC#N + [H] | 467 |
| C-H | C=CC(C)O[C]=CC#N + [H] | 462 |
| C-H | C=[C]C(C)OC=CC#N + [H] | 461 |
| C-H | C=CC(C)OC=[C]C#N + [H] | 449 |
| C-O | C=CC(C)[O] + [CH]=CC#N | 444 |
| C-H | [CH2]C(C=C)OC=CC#N + [H] | 433 |
| C-C | [CH]=C + C[CH]OC=CC#N | 412 |
| C-H | C=C[C](C)OC=CC#N + [H] | 351 |
| C-C | C=C[CH]OC=CC#N + [CH3] | 316 |
| C-O | C=C[CH]C + N#CC=C[O] | 217 |

### C=CC(O)OC=CF

| bond | radicals formed | enthalpy of homolysis (kJ/mol) |
| --- | --- | --- |
| C-F | [CH]=COC(O)C=C + [F] | 511 |
| C-H | C=CC(O)OC=[C]F + [H] | 482 |
| C-H | [CH]=CC(O)OC=CF + [H] | 468 |
| C-H | C=[C]C(O)OC=CF + [H] | 465 |
| C-H | C=CC(O)O[C]=CF + [H] | 462 |
| O-H | C=CC([O])OC=CF + [H] | 448 |
| C-C | [CH]=C + O[CH]OC=CF | 417 |
| C-O | C=CC([O])O + [CH]=CF | 415 |
| C-O | C=C[CH]OC=CF + [OH] | 355 |
| C-H | C=C[C](O)OC=CF + [H] | 353 |
| C-O | C=C[CH]O + [O]C=CF | 202 |